# Geometry, computed (isolated molecules, Å, at the energy minimum)

## C#CC/C=C\OCS(C)(=O)=O, C7H10O3S

Rotational constants (GHz): 1.694, 0.596, 0.510

21
C#CC/C=C\OCS(C)(=O)=O
C -1.41 0.37 -2.89
C -0.94 1.21 -2.17
C -0.37 2.21 -1.26
C -0.86 2.04 0.15
C -0.24 1.28 1.04
O 0.93 0.64 0.70
C 1.34 -0.38 1.57
S 0.37 -1.88 1.39
C 0.39 -2.17 -0.35
O -0.98 -1.57 1.78
O 1.10 -2.92 2.06
H -1.84 -0.35 -3.54
H 0.72 2.13 -1.29
H -0.63 3.21 -1.63
H -1.77 2.53 0.46
H -0.60 1.11 2.05
H 2.38 -0.63 1.33
H 1.26 -0.11 2.62
H 1.41 -2.34 -0.67
H -0.21 -3.07 -0.49
H -0.06 -1.32 -0.86

## C#CC/C=C\OC[S@@](C)=O, C7H10O2S

Rotational constants (GHz): 1.802, 0.692, 0.593

20
C#CC/C=C\OC[S@@](C)=O
C 2.83 -1.40 1.05
C 1.66 -1.51 1.34
C 0.24 -1.63 1.66
C -0.60 -1.82 0.43
C -1.27 -0.83 -0.16
O -1.27 0.43 0.38
C -1.73 1.45 -0.45
S -0.63 1.88 -1.84
C 0.90 1.86 -0.90
O -0.59 0.71 -2.75
H 3.85 -1.31 0.79
H -0.08 -0.74 2.19
H 0.10 -2.47 2.34
H -0.63 -2.79 -0.04
H -1.82 -0.95 -1.08
H -2.68 1.18 -0.93
H -1.85 2.34 0.16
H 0.84 2.62 -0.11
H 1.05 0.87 -0.48
H 1.69 2.11 -1.60

## C#CCCOC=C, C6H8O

Rotational constants (GHz): 9.076, 1.125, 1.014

15
C#CCCOC=C
C 0.72 2.10 -2.75
C 0.08 1.26 -2.17
C -0.67 0.24 -1.44
C -0.06 -0.01 -0.07
O -0.85 -1.01 0.55
C -0.46 -1.37 1.80
C 0.57 -0.90 2.50
H 1.27 2.85 -3.27
H -1.70 0.56 -1.31
H -0.69 -0.69 -2.00
H 0.97 -0.36 -0.17
H -0.06 0.90 0.53
H -1.12 -2.13 2.19
H 0.75 -1.30 3.48
H 1.24 -0.14 2.13

## C#CCCO/C=C\Br, C6H7BrO

Rotational constants (GHz): 5.699, 0.400, 0.376

15
C#CCCO/C=C\Br
C -0.04 -2.06 3.17
C -0.42 -1.59 2.13
C -0.84 -0.98 0.87
C 0.24 -0.08 0.32
O -0.26 0.47 -0.90
C 0.64 1.20 -1.59
C 0.31 1.93 -2.66
Br -1.44 2.02 -3.31
H 0.28 -2.48 4.09
H -1.06 -1.76 0.14
H -1.75 -0.41 1.01
H 0.47 0.72 1.03
H 1.16 -0.65 0.13
H 1.67 1.18 -1.24
H 1.05 2.48 -3.21

## C#CCCO/C=C/C#N, C7H7NO

Rotational constants (GHz): 6.004, 0.552, 0.509

16
C#CCCO/C=C/C#N
C -1.52 3.37 -1.02
C -1.12 2.61 -0.18
C -0.62 1.66 0.81
C -0.15 0.39 0.13
O 0.31 -0.48 1.16
C 0.78 -1.67 0.77
C 0.86 -2.14 -0.48
C 1.39 -3.44 -0.71
N 1.82 -4.50 -0.91
H -1.88 4.05 -1.76
H 0.21 2.09 1.37
H -1.41 1.42 1.53
H 0.66 0.60 -0.57
H -0.97 -0.09 -0.41
H 1.11 -2.26 1.62
H 0.54 -1.58 -1.35